Computed reaction thermochemistry (isolated molecules, 298.15 K, ±3 kJ/mol):

reaction                                                                                                          reaction enthalpy (kJ/mol)
COc1ncccc1C(N)=O + chlorine, ClCl -> COc1nccc(Cl)c1C(N)=O + hydrogen chloride, Cl                                 -96
COc1ncccc1C(N)=O + nitric acid, O[N+](=O)[O-] -> COc1nccc([N+](=O)[O-])c1C(N)=O + water, O                        -84
COc1ncccc1C(N)=O + water, O -> COc1ncccc1C(=O)O + ammonia, N                                                      15
COc1ncccc1C(N)=O + chlorine, ClCl -> NC(=O)c1cccnc1OCCl + hydrogen chloride, Cl                                   -120
COc1ncccc1C(N)=O + chlorine, ClCl -> COc1ncc(Cl)cc1C(N)=O + hydrogen chloride, Cl                                 -115
COc1ncccc1C(N)=O + nitric acid, O[N+](=O)[O-] -> COc1ncc([N+](=O)[O-])cc1C(N)=O + water, O                        -116
COc1ncccc1C(N)=O + methane, C -> COc1ncccc1C + formamide, NC=O                                                    37
C#CCCOCOCCCO -> C#CCCOCOCCC=O + hydrogen, [H][H]                                                                  76
C#CCCOCOCCCO + chlorine, ClCl -> C#CCCOCOCCC(O)Cl + hydrogen chloride, Cl                                         -142
C#CCCOCOCCCO + chlorine, ClCl -> C#CCCOCOCC(Cl)CO + hydrogen chloride, Cl                                         -128
C#CCCOCOCCCO + methane, C -> propyne, C#CC + CCOCOCCCO                                                            0
C#CCCOCOCCCO -> C#CCCOCOCC=C + water, O                                                                           40
C#CCCOCOCCCO + methane, C -> C#CCCOCOCCC + methanol, CO                                                           23
C#CCCOCOCCCO + hydrogen, [H][H] -> C=CCCOCOCCCO                                                                   -162
CN(C)Cc1cccc(OS(C)(=O)=O)c1 + chlorine, ClCl -> CN(C)Cc1cccc(OS(C)(=O)=O)c1Cl + hydrogen chloride, Cl             -110
CN(C)Cc1cccc(OS(C)(=O)=O)c1 + nitric acid, O[N+](=O)[O-] -> CN(C)Cc1cccc(OS(C)(=O)=O)c1[N+](=O)[O-] + water, O    -104
CN(C)Cc1cccc(OS(C)(=O)=O)c1 + chlorine, ClCl -> CN(CCl)Cc1cccc(OS(C)(=O)=O)c1 + hydrogen chloride, Cl             -142
CN(C)Cc1cccc(OS(C)(=O)=O)c1 + water, O -> CN(C)Cc1cccc(O)c1 + CS(=O)(=O)O                                         -1
CN(C)Cc1cccc(OS(C)(=O)=O)c1 + methane, C -> trimethylamine, CN(C)C + Cc1cccc(OS(C)(=O)=O)c1                       19
CN(C)Cc1cccc(OS(C)(=O)=O)c1 + nitric acid, O[N+](=O)[O-] -> CN(C)Cc1cc(OS(C)(=O)=O)cc([N+](=O)[O-])c1 + water, O  -120
CN(C)Cc1cccc(OS(C)(=O)=O)c1 + chlorine, ClCl -> CN(C)Cc1cccc(OS(=O)(=O)CCl)c1 + hydrogen chloride, Cl             -91
CN(C)Cc1cccc(OS(C)(=O)=O)c1 + chlorine, ClCl -> CN(C)Cc1cc(Cl)cc(OS(C)(=O)=O)c1 + hydrogen chloride, Cl           -119
OCCCCCS + methane, C -> CCCCCO + methanethiol, CS                                                                 15
OCCCCCS -> O=CCCCCS + hydrogen, [H][H]                                                                            67
OCCCCCS + chlorine, ClCl -> OC(Cl)CCCCS + hydrogen chloride, Cl                                                   -147
OCCCCCS + methane, C -> 1-propanol, CCCO + CCCS                                                                   10
OCCCCCS + chlorine, ClCl -> OCCCCC(S)Cl + hydrogen chloride, Cl                                                   -123
OCCCCCS -> C=CCCCS + water, O                                                                                     32
COC(=O)c1ccc2c(N)c[nH]c2c1 + chlorine, ClCl -> COC(=O)c1ccc2c(N)c[nH]c2c1Cl + hydrogen chloride, Cl               -106
COC(=O)c1ccc2c(N)c[nH]c2c1 + methane, C -> methyl formate, COC=O + Cc1ccc2c(N)c[nH]c2c1                           48
COC(=O)c1ccc2c(N)c[nH]c2c1 + nitric acid, O[N+](=O)[O-] -> COC(=O)c1cc2[nH]cc(N)c2cc1[N+](=O)[O-] + water, O      -106
COC(=O)c1ccc2c(N)c[nH]c2c1 + water, O -> methanol, CO + Nc1c[nH]c2cc(C(=O)O)ccc12                                 20
COC(=O)c1ccc2c(N)c[nH]c2c1 + nitric acid, O[N+](=O)[O-] -> COC(=O)c1ccc2c(N)c([N+](=O)[O-])[nH]c2c1 + water, O    -148
COC(=O)c1ccc2c(N)c[nH]c2c1 + chlorine, ClCl -> Nc1c[nH]c2cc(C(=O)OCCl)ccc12 + hydrogen chloride, Cl               -114
COC(=O)c1ccc2c(N)c[nH]c2c1 + chlorine, ClCl -> COC(=O)c1cc(Cl)c2c(N)c[nH]c2c1 + hydrogen chloride, Cl             -124
CSCNC(=O)COC(C)=O + water, O -> acetic acid, CC(=O)O + CSCNC(=O)CO                                                10
CSCNC(=O)COC(C)=O + water, O -> CC(=O)OCC(=O)O + CSCN                                                             32
CSCNC(=O)COC(C)=O + methane, C -> methyl acetate, COC(C)=O + CSCNC(C)=O                                           16
CSCNC(=O)COC(C)=O + chlorine, ClCl -> CSC(Cl)NC(=O)COC(C)=O + hydrogen chloride, Cl                               -113
CSCNC(=O)COC(C)=O + hydrogen peroxide, OO -> CC(=O)OCC(=O)NCS(C)=O + water, O                                     -213
CSCNC(=O)COC(C)=O + chlorine, ClCl -> CC(=O)OCC(=O)NCSCCl + hydrogen chloride, Cl                                 -108